Conformers of Cc1ccc([C@@H]2C(=O)OC[C@@H]2S)cc1 (calculated, gas phase, atoms numbered as in the SMILES, hydrogens last, from a machine-learned potential, ±0.4 kJ/mol)

conformer	shape	ΔE (kJ/mol)
1	C4-C5-C6-C7 31°; C10-C11-S12-H24 -67°	0.0
2	C4-C5-C6-C7 -159°; C10-C11-S12-H24 -165°	3.3
3	C4-C5-C6-C7 28°; C10-C11-S12-H24 81°	4.8
4	C4-C5-C6-C7 -157°; C10-C11-S12-H24 -54°	7.8
5	C4-C5-C6-C7 27°; C10-C11-S12-H24 57°	7.9